Computed bonds broken and formed (isolated molecules, 298.15 K, bond dissociation enthalpies in kcal/mol, machine-learned potential, ±0.5 kcal/mol)

NCCS(=O)(=O)NCC(=O)O + ammonia (N) → hydroxylamine (NO) + NCCS(=O)(=O)NCC=O
Broken: O-C in NCCS(=O)(=O)NCC(=O)O 110.0, N-H in ammonia (N) 107.2
Formed: O-N in hydroxylamine (NO) 63.6, C-H in NCCS(=O)(=O)NCC=O 87.2
ΔH = 217.2 - 150.8 = 66.4 kcal/mol

C=CCc1ccncc1 + chloromethane (CCl) → methane (C) + ClC=CCc1ccncc1
Broken: H-C in C=CCc1ccncc1 111.4, C-Cl in chloromethane (CCl) 83.6
Formed: H-C in methane (C) 104.7, C-Cl in ClC=CCc1ccncc1 95.6
ΔH = 195.0 - 200.3 = -5.3 kcal/mol

CC#Cc1cc(S(C)(=O)=O)no1 + chlorine (ClCl) → CS(=O)(=O)c1cc(C#CCCl)on1 + hydrogen chloride (Cl)
Broken: C-H in CC#Cc1cc(S(C)(=O)=O)no1 89.2, Cl-Cl in chlorine (ClCl) 57.8
Formed: C-Cl in CS(=O)(=O)c1cc(C#CCCl)on1 66.3, H-Cl in hydrogen chloride (Cl) 103.0
ΔH = 147.0 - 169.3 = -22.3 kcal/mol

NC(=O)COCBr + hydrogen peroxide (OO) → water (O) + NC(=O)C(O)OCBr
Broken: H-C in NC(=O)COCBr 91.6, O-O in hydrogen peroxide (OO) 50.1
Formed: H-O in water (O) 118.6, C-O in NC(=O)C(O)OCBr 95.3
ΔH = 141.7 - 213.9 = -72.2 kcal/mol

C=CCCC(=O)SCOC(F)(F)F + chlorine (ClCl) → C=CC(Cl)CC(=O)SCOC(F)(F)F + hydrogen chloride (Cl)
Broken: C-H in C=CCCC(=O)SCOC(F)(F)F 86.0, Cl-Cl in chlorine (ClCl) 57.8
Formed: C-Cl in C=CC(Cl)CC(=O)SCOC(F)(F)F 69.3, H-Cl in hydrogen chloride (Cl) 103.0
ΔH = 143.8 - 172.3 = -28.5 kcal/mol